Calculated reaction enthalpies from bond strengths (isolated molecules, 298.15 K, bond dissociation enthalpies in kJ/mol, ±2 kJ/mol)

CN(C)c1ccc(C#N)nc1 + water, O -> N#Cc1ccc(O)cn1 + dimethylamine, CNC: ΔH 41.4 kJ/mol
  broken: C-N in CN(C)c1ccc(C#N)nc1 408.6, O-H in water, O 496.4
  formed: C-O in N#Cc1ccc(O)cn1 471.0, N-H in dimethylamine, CNC 392.6